# Computed enthalpies of isomers (gas phase, 298.15 K)

## C15H11N3 (±1.2 kJ/mol)

{"isomer": "C(=C\\c1nnc2ccccc2n1)/c1ccccc1", "relative_enthalpy_kj_per_mol": 0}
{"isomer": "C(=C/c1nnc2ccccc2n1)/c1ccccc1", "relative_enthalpy_kj_per_mol": 24}

## C3H5F3O2Si (±1.7 kJ/mol)

{"isomer": "O=CCO[SiH2]C(F)(F)F", "relative_enthalpy_kj_per_mol": 0}
{"isomer": "FC(F)(F)O[C@@H]1O[C@H]1[SiH3]", "relative_enthalpy_kj_per_mol": 164}

## C8H13NO (±0.8 kJ/mol)

{"isomer": "N[C@@H](C=O)/C=C/C1CCC1", "relative_enthalpy_kj_per_mol": 0}
{"isomer": "N[C@@H](C=O)/C=C\\C1CCC1", "relative_enthalpy_kj_per_mol": 7}

## C13H16O3 (±1.1 kJ/mol)

{"isomer": "CC(=O)O[C@@H]1CO[C@H](Cc2ccccc2)C1", "relative_enthalpy_kj_per_mol": 0}
{"isomer": "CC(=O)O[C@@H]1CO[C@@H](Cc2ccccc2)C1", "relative_enthalpy_kj_per_mol": 3}

## C5H6BN3O3S (±1 kJ/mol)

{"isomer": "O/N=C/c1nncc(B(O)O)c1S", "relative_enthalpy_kj_per_mol": 0}
{"isomer": "O/N=C\\c1nncc(B(O)O)c1S", "relative_enthalpy_kj_per_mol": 4}

## C8H6N2S (±2 kJ/mol)

{"isomer": "Sc1ncc2ccccc2n1", "relative_enthalpy_kj_per_mol": 0}
{"isomer": "Sc1ccc2cncnc2c1", "relative_enthalpy_kj_per_mol": 13}
{"isomer": "c1cc(-c2cncs2)ccn1", "relative_enthalpy_kj_per_mol": 45}
{"isomer": "C=Cc1nc2cccnc2s1", "relative_enthalpy_kj_per_mol": 47}
{"isomer": "Sc1cc2ccccc2nn1", "relative_enthalpy_kj_per_mol": 104}
{"isomer": "Sc1cccc2nnccc12", "relative_enthalpy_kj_per_mol": 114}

## C6H9NO4 (±0.9 kJ/mol)

{"isomer": "CO[C@@H]1C(=O)NC(=O)[C@@H]1CO", "relative_enthalpy_kj_per_mol": 0}
{"isomer": "CO[C@@H]1C(=O)NC(=O)[C@H]1CO", "relative_enthalpy_kj_per_mol": 2}

## C7H12O2S (±0.8 kJ/mol)

{"isomer": "C[S@@](=O)CO/C=C\\C1CC1", "relative_enthalpy_kj_per_mol": 0}
{"isomer": "C[S@@](=O)CO/C=C/C1CC1", "relative_enthalpy_kj_per_mol": 3}